# Calculated conformers (isolated molecules, atoms numbered as in the SMILES, hydrogens last, ±0.004 eV)

## CC(=O)[C@@H]1C=CCC[C@H]1[N+](=O)[O-]

| conformer | shape | energy above the lowest (eV) |
| --- | --- | --- |
| 1 | C1-C2-C4-C5 -85°; C8-C9-N10-O11 118° | 0.000 |
| 2 | C1-C2-C4-C5 -51°; C8-C9-N10-O11 -20° | 0.007 |
| 3 | C1-C2-C4-C5 79°; C8-C9-N10-O11 47° | 0.094 |

## CC#C[C@@H]1C[C@@H]1/C=C/CF

| conformer | shape | energy above the lowest (eV) |
| --- | --- | --- |
| 1 | C5-C6-C7-C8 145°; C7-C8-C9-F10 119° | 0.000 |
| 2 | C5-C6-C7-C8 143°; C7-C8-C9-F10 -119° | 0.004 |
| 3 | C5-C6-C7-C8 19°; C7-C8-C9-F10 -122° | 0.061 |
| 4 | C5-C6-C7-C8 27°; C7-C8-C9-F10 121° | 0.065 |

## CC#C[C@@H]1C[C@@H]1/C=C\CF

| conformer | shape | energy above the lowest (eV) |
| --- | --- | --- |
| 1 | C5-C6-C7-C8 144°; C7-C8-C9-F10 1° | 0.000 |
| 2 | C5-C6-C7-C8 -135°; C7-C8-C9-F10 -124° | 0.010 |
| 3 | C5-C6-C7-C8 67°; C7-C8-C9-F10 -132° | 0.012 |
| 4 | C5-C6-C7-C8 74°; C7-C8-C9-F10 128° | 0.029 |

## CC#C[C@@H]1C[C@H]1/C=C\CF

| conformer | shape | energy above the lowest (eV) |
| --- | --- | --- |
| 1 | C5-C6-C7-C8 124°; C7-C8-C9-F10 -120° | 0.000 |
| 2 | C5-C6-C7-C8 -147°; C7-C8-C9-F10 2° | 0.006 |
| 3 | C5-C6-C7-C8 -45°; C7-C8-C9-F10 -138° | 0.033 |
| 4 | C5-C6-C7-C8 31°; C7-C8-C9-F10 132° | 0.109 |

## CCc1cccc(C(=O)CO)c1

| conformer | shape | energy above the lowest (eV) |
| --- | --- | --- |
| 1 | C1-C2-C3-C4 90°; C6-C7-C8-O9 -179°; C7-C8-C10-O11 180°; C8-C10-O11-H23 0°; hydrogen bond O11-H···O9 1.98 Å | 0.000 |
| 2 | C1-C2-C3-C4 90°; C6-C7-C8-O9 1°; C7-C8-C10-O11 180°; C8-C10-O11-H23 0°; hydrogen bond O11-H···O9 1.98 Å | 0.005 |
| 3 | C1-C2-C3-C4 -7°; C6-C7-C8-O9 -179°; C7-C8-C10-O11 179°; C8-C10-O11-H23 1°; hydrogen bond O11-H···O9 1.98 Å | 0.037 |
| 4 | C1-C2-C3-C4 4°; C6-C7-C8-O9 1°; C7-C8-C10-O11 179°; C8-C10-O11-H23 0°; hydrogen bond O11-H···O9 1.98 Å | 0.040 |

## CCCC#Cc1nnc([N+](=O)[O-])s1

| conformer | shape | energy above the lowest (eV) |
| --- | --- | --- |
| 1 | C1-C2-C3-C4 -63°; N8-C9-N10-O11 180° | 0.000 |
| 2 | C1-C2-C3-C4 63°; N8-C9-N10-O11 -1° | 0.007 |
| 3 | C1-C2-C3-C4 178°; N8-C9-N10-O11 0° | 0.010 |
| 4 | C1-C2-C3-C4 180°; N8-C9-N10-O11 0° | 0.011 |